# Conformers (calculated, gas phase, atoms numbered as in the SMILES, hydrogens last, machine-learned potential, ±0.004 eV)

## CCc1nc(C(F)(F)F)c(C(N)=O)cc1CC(=O)OC

conformer  shape                                                                                                energy above the lowest (eV)
1          C1-C2-C3-N4 85°; N4-C5-C6-F7 -138°; C5-C10-C11-N12 49°; C10-C11-N12-H26 -10°; C14-C15-C16-C17 101°   0.000
2          C1-C2-C3-N4 87°; N4-C5-C6-F7 -16°; C5-C10-C11-N12 49°; C10-C11-N12-H26 -175°; C14-C15-C16-C17 95°    0.002
3          C1-C2-C3-N4 -9°; N4-C5-C6-F7 -17°; C5-C10-C11-N12 49°; C10-C11-N12-H26 -12°; C14-C15-C16-C17 92°     0.014
4          C1-C2-C3-N4 -1°; N4-C5-C6-F7 102°; C5-C10-C11-N12 48°; C10-C11-N12-H26 -175°; C14-C15-C16-C17 -104°  0.014
5          C1-C2-C3-N4 -6°; N4-C5-C6-F7 -139°; C5-C10-C11-N12 50°; C10-C11-N12-H26 -12°; C14-C15-C16-C17 90°    0.014

## CC#C[C@@H]1COC(=O)[C@@H]1C(=O)OC

conformer  shape                                     energy above the lowest (eV)
1          C7-C9-C10-O11 -45°; C9-C10-O12-C13 177°   0.000
2          C7-C9-C10-O11 155°; C9-C10-O12-C13 -176°  0.112
3          C7-C9-C10-O11 -36°; C9-C10-O12-C13 2°     0.329

## CC#C[C@@H]1COC(=O)[C@H]1C(=O)OC

conformer  shape                                      energy above the lowest (eV)
1          C7-C9-C10-O11 84°; C9-C10-O12-C13 176°     0.000
2          C7-C9-C10-O11 89°; C9-C10-O12-C13 176°     0.031
3          C7-C9-C10-O11 89°; C9-C10-O12-C13 176°     0.031
4          C7-C9-C10-O11 -114°; C9-C10-O12-C13 -177°  0.042

## C[C@@]1(Cl)NC[C@@H](F)C[C@@H]1N

conformer  shape                                                                                           energy above the lowest (eV)
1          C8-C9-N10-H21 -70°; C1 on C2 equatorial; Cl3 on C2 axial; F7 on C6 axial; N10 on C9 equatorial  0.000
2          C8-C9-N10-H21 163°; C1 on C2 equatorial; Cl3 on C2 axial; F7 on C6 axial; N10 on C9 equatorial  0.116
3          C8-C9-N10-H21 174°; C1 on C2 axial; Cl3 on C2 equatorial; F7 on C6 equatorial; N10 on C9 axial  0.134
4          C8-C9-N10-H21 -57°                                                                              0.159
5          C8-C9-N10-H21 -63°; C1 on C2 axial; Cl3 on C2 equatorial; F7 on C6 equatorial; N10 on C9 axial  0.212

## C[C@@]1(Cl)NC[C@H](F)C[C@H]1N

conformer  shape                                                                                            energy above the lowest (eV)
1          C8-C9-N10-H21 -164°; C1 on C2 equatorial; Cl3 on C2 axial; F7 on C6 equatorial; N10 on C9 axial  0.000
2          C8-C9-N10-H21 -57°; C1 on C2 axial; Cl3 on C2 equatorial; F7 on C6 axial; N10 on C9 equatorial   0.174
3          C8-C9-N10-H21 -60°                                                                               0.202
4          C8-C9-N10-H21 44°                                                                                0.259

## NC(=O)[C@@H]1CC[C@@H]2CCN[C@@H]2C1

conformer  shape                                                                                           energy above the lowest (eV)
1          H13-N1-C2-O3 7°; N1-C2-C4-C5 76°; hydrogen bond N1-H···N10 2.02 Å                               0.000
2          H13-N1-C2-O3 5°; N1-C2-C4-C5 -131°; C2 on C4 equatorial; C8 on C7 axial; N10 on C11 equatorial  0.028
3          H13-N1-C2-O3 -5°; N1-C2-C4-C5 116°; C2 on C4 equatorial; C8 on C7 axial; N10 on C11 equatorial  0.051
4          H13-N1-C2-O3 173°; N1-C2-C4-C5 78°; hydrogen bond N1-H···N10 2.02 Å                             0.077